Distorted molecules: calculated positions (Å) and forces (eV/Å, ±0.009); atoms in the order of the SMILES, hydrogens last

O=C(Cc1ccc(Cl)cc1)C(=O)CC(F)(F)F

Energy above the relaxed shape: 8.265 eV

{"atoms": ["O", "C", "C", "C", "C", "C", "C", "Cl", "C", "C", "C", "O", "C", "C", "F", "F", "F", "H", "H", "H", "H", "H", "H", "H", "H"],
 "positions": [[-0.849, 0.87, 2.524], [-1.131, 0.876, 1.359], [-0.889, 1.929, 0.472], [0.218, 1.353, -0.551], [0.069, 0.722, -1.93], [1.031, 0.37, -2.48], [2.325, 0.36, -2.018], [3.734, -0.296, -3.001], [2.634, 0.835, -0.795], [1.526, 1.44, -0.218], [-1.896, -0.381, 0.889], [-2.55, -0.325, -0.057], [-1.88, -1.642, 1.699], [-0.418, -2.273, 1.196], [-0.196, -3.418, 1.957], [-0.547, -2.669, 0.097], [0.626, -1.769, 1.313], [-1.754, 2.062, -0.295], [-0.539, 2.723, 0.91], [-1.224, 0.565, -2.244], [0.716, -0.13, -3.602], [3.613, 0.873, -0.43], [1.704, 1.824, 0.851], [-1.593, -1.431, 2.895], [-2.446, -2.336, 1.53]],
 "forces": [[0.712, 0.508, 1.501], [-1.114, -3.091, 1.832], [-1.361, -3.348, -8.2], [-0.385, -0.289, -1.947], [-18.597, 6.337, 11.229], [10.484, -7.557, -13.534], [3.575, -1.08, -1.063], [-1.74, 0.521, 0.707], [-1.29, 0.486, -1.6], [0.364, 0.914, 5.495], [1.373, -0.332, 3.8], [-3.205, 0.562, -5.194], [11.743, 8.024, 5.363], [-8.313, -3.76, 8.618], [-1.392, -1.27, 1.187], [-2.153, -3.332, -11.044], [9.758, 8.055, 1.481], [1.046, 0.217, 1.84], [1.635, 4.52, 2.247], [4.329, 0.463, 0.522], [1.763, 1.216, 2.923], [1.0, 0.035, 0.627], [-0.124, -0.23, -1.582], [-1.336, -0.541, -3.253], [-6.774, -7.026, -1.957]]}

COCc1cccnc1OC(F)(F)F

Energy above the relaxed shape: 0.228 eV

{"atoms": ["C", "O", "C", "C", "C", "C", "C", "N", "C", "O", "C", "F", "F", "F", "H", "H", "H", "H", "H", "H", "H", "H"],
 "positions": [[2.896, 1.151, 1.81], [2.254, 0.284, 0.977], [0.882, 0.638, 0.76], [0.227, -0.361, -0.134], [0.916, -1.44, -0.665], [0.214, -2.306, -1.529], [-1.106, -2.044, -1.781], [-1.8, -1.002, -1.285], [-1.097, -0.186, -0.477], [-1.667, 0.926, 0.051], [-2.979, 1.216, -0.21], [-3.312, 2.316, 0.449], [-3.812, 0.245, 0.187], [-3.212, 1.437, -1.486], [3.922, 0.825, 1.923], [2.446, 1.176, 2.784], [2.906, 2.185, 1.397], [0.84, 1.646, 0.313], [0.417, 0.668, 1.714], [1.958, -1.615, -0.448], [0.701, -3.171, -1.945], [-1.728, -2.684, -2.437]],
 "forces": [[0.792, 1.54, 0.123], [-1.261, -1.195, -1.438], [1.553, 0.263, -0.478], [1.137, 0.01, 0.28], [-0.762, -0.493, -0.678], [0.828, 0.344, 0.743], [-1.636, -0.26, -0.714], [1.115, 0.894, 0.939], [-0.793, -1.641, -1.504], [-1.039, 0.914, 0.388], [-0.705, -0.53, 0.085], [0.507, -0.138, 0.145], [0.463, 0.272, 0.063], [0.206, 0.058, -0.372], [0.144, -0.087, -0.054], [-0.341, 0.107, 0.697], [-0.005, -0.419, 0.242], [-0.082, -0.213, 0.131], [-0.776, 0.149, 0.933], [-0.034, 0.166, 0.149], [-0.001, -0.059, -0.133], [0.691, 0.318, 0.453]]}

O=C(/C=C/Oc1ccccc1)OCO

Energy above the relaxed shape: 4.848 eV

{"atoms": ["O", "C", "C", "C", "O", "C", "C", "C", "C", "C", "C", "O", "C", "O", "H", "H", "H", "H", "H", "H", "H", "H", "H", "H"],
 "positions": [[1.495, 0.792, -2.427], [1.669, -0.428, -2.017], [0.842, -1.2, -1.073], [0.054, -0.557, -0.33], [-0.535, -1.106, 0.487], [-1.448, -0.287, 1.34], [-2.721, -0.842, 1.862], [-3.388, -0.055, 2.802], [-2.861, 1.2, 3.44], [-1.545, 1.602, 2.868], [-0.901, 0.834, 1.923], [2.543, -1.2, -2.722], [3.236, -0.653, -3.822], [4.06, 0.268, -3.225], [1.177, -2.137, -0.96], [-0.06, 0.603, -0.534], [-3.032, -1.701, 1.538], [-4.32, -0.424, 3.184], [-3.317, 1.668, 4.228], [-1.162, 2.654, 3.39], [0.165, 1.318, 1.729], [2.467, -0.347, -4.572], [3.854, -1.319, -4.158], [3.542, 1.088, -3.043]],
 "forces": [[0.479, -3.752, 2.159], [-0.861, 3.212, -3.821], [5.288, 1.511, -5.101], [3.731, 10.821, -7.419], [-10.501, -4.901, 12.418], [-0.522, -2.173, 1.174], [4.493, 6.746, 0.704], [0.869, 1.957, 1.654], [3.566, -3.852, -5.779], [-3.615, 2.398, 4.133], [3.031, 2.26, -0.513], [-1.592, -1.87, 1.449], [-3.632, 4.22, 2.866], [0.417, 2.657, -0.967], [0.547, -3.396, 0.577], [0.133, -2.258, 0.442], [-1.974, -4.684, -1.781], [-0.325, -0.177, 0.075], [-1.136, 1.129, 1.561], [-0.367, -3.09, -1.844], [-2.211, -1.748, -0.295], [0.834, 0.392, 0.502], [2.969, -4.304, -2.056], [0.38, -1.1, -0.136]]}

C=C(C)[C@@H](C[S@@](C)=O)N=O

Energy above the relaxed shape: 10.119 eV

{"atoms": ["C", "C", "C", "C", "C", "S", "C", "O", "N", "O", "H", "H", "H", "H", "H", "H", "H", "H", "H", "H", "H"],
 "positions": [[-0.855, -2.123, 0.998], [-0.889, -0.93, 0.813], [-2.336, -0.287, 0.633], [0.278, -0.153, 1.294], [0.684, 0.787, -0.189], [0.918, -0.302, -1.388], [1.775, 0.852, -2.667], [2.363, -1.126, -0.947], [0.122, 0.952, 2.229], [0.206, 2.18, 2.056], [-1.904, -3.141, 1.035], [0.488, -2.695, 1.282], [-3.026, -1.134, 0.763], [-2.595, 0.53, 1.586], [-2.303, 0.437, -0.221], [1.212, -0.596, 1.325], [-0.219, 1.311, -0.415], [1.596, 1.529, 0.008], [1.883, 0.345, -3.376], [2.467, 1.436, -2.19], [0.589, 1.696, -2.751]],
 "forces": [[2.141, -15.175, 2.361], [-3.216, 9.282, 1.413], [1.644, 2.82, 2.694], [0.052, 5.865, -6.567], [1.123, 2.273, 4.161], [6.996, -3.431, -2.724], [-9.25, 7.57, 10.997], [-4.307, 1.849, -0.713], [-1.057, 0.919, 3.904], [0.171, -3.191, -1.584], [3.362, 3.501, -0.514], [-4.334, 1.459, -0.801], [-0.078, 0.816, -0.931], [0.937, -2.463, -2.356], [-0.799, -1.301, 0.245], [1.594, -1.503, 1.19], [-0.526, 0.788, -0.01], [-2.001, -1.753, -0.379], [2.033, -7.048, -10.856], [1.899, 0.903, 0.936], [3.616, -2.182, -0.462]]}

CC(=O)O/C=C/C=C\[N+](=O)[O-]

Energy above the relaxed shape: 2.657 eV

{"atoms": ["C", "C", "O", "O", "C", "C", "C", "C", "N", "O", "O", "H", "H", "H", "H", "H", "H", "H"],
 "positions": [[-1.183, 1.41, 3.475], [0.032, 1.02, 2.741], [1.158, 1.015, 2.894], [-0.411, 0.57, 1.494], [0.555, 0.001, 0.492], [0.012, -0.45, -0.698], [0.957, -0.655, -1.611], [0.951, -1.164, -3.008], [-0.315, -1.385, -3.622], [-0.194, -1.773, -4.756], [-1.37, -1.055, -3.015], [-1.617, 2.211, 2.947], [-1.736, 0.568, 3.708], [-0.636, 1.753, 4.339], [1.447, 0.321, 0.802], [-1.122, -0.448, -0.893], [2.068, -0.529, -1.381], [1.829, -1.577, -3.588]],
 "forces": [[3.391, 1.113, 1.33], [-4.647, -1.691, -4.859], [5.977, 0.702, 2.876], [0.0, -1.907, -2.704], [-6.948, 1.265, 1.028], [-3.141, 2.032, 4.052], [5.642, -3.07, -7.892], [-0.044, 0.925, 4.658], [-0.021, 1.425, 1.406], [-1.218, -0.853, -1.605], [1.199, -0.888, -1.335], [-0.996, 0.606, -0.398], [-1.454, -1.316, 0.163], [-0.916, 0.619, 1.075], [3.901, 0.348, 0.442], [2.22, -0.269, 0.491], [-1.699, -0.052, 0.353], [-1.248, 1.009, 0.921]]}

CC(=O)c1ccc(S(C)(=O)=O)o1

Energy above the relaxed shape: 1.360 eV

{"atoms": ["C", "C", "O", "C", "C", "C", "C", "S", "C", "O", "O", "O", "H", "H", "H", "H", "H", "H", "H", "H"],
 "positions": [[-2.514, -1.723, 0.676], [-1.418, -1.516, 1.681], [-1.38, -2.077, 2.757], [-0.34, -0.574, 1.327], [0.758, -0.157, 2.021], [1.431, 0.776, 1.183], [0.899, 1.015, 0.037], [0.899, 1.832, -1.386], [1.333, 0.649, -2.619], [2.036, 2.655, -1.115], [-0.363, 2.396, -1.742], [-0.399, 0.039, 0.11], [-2.978, -0.771, 0.424], [-3.248, -2.407, 1.089], [-2.099, -2.13, -0.247], [1.028, -0.484, 3.008], [2.331, 1.331, 1.376], [0.525, -0.072, -2.711], [2.268, 0.173, -2.34], [1.446, 1.21, -3.543]],
 "forces": [[0.024, -0.009, 0.026], [-0.272, -0.265, 0.145], [0.029, 0.057, -0.078], [0.919, 1.436, -1.458], [-0.235, -0.144, -0.065], [3.049, 0.662, 2.917], [-6.612, -4.739, -0.059], [0.625, 1.665, -1.86], [-0.138, -0.127, 0.075], [0.546, 0.772, -0.519], [0.219, -0.339, 0.259], [1.369, 0.994, -0.094], [0.024, 0.004, -0.003], [0.004, -0.002, 0.011], [0.01, 0.026, 0.01], [0.125, 0.09, 0.002], [0.329, -0.131, 0.673], [0.015, -0.011, -0.004], [-0.02, 0.018, 0.012], [-0.01, 0.046, 0.014]]}